One bond to hydrogen stretched or pressed: calculated positions (nm) and forces (kJ/mol/nm, ±9); atoms in the order of the SMILES, hydrogens last

| molecule | bond | relaxed length (nm) | length (nm) | force on H, away from its neighbour (kJ/mol/nm) | energy above the relaxed shape (kJ/mol) |
| --- | --- | --- | --- | --- | --- |
| COc1ccc(C2=C[C@H]2[Si](C)(C)C)cc1 | C1–H17 | 0.1091 | 0.1309 | -3701 | 49.4 |
| CC(C)(C)CO/C=C/c1ccc(Cl)cc1 | C5–H25 | 0.1095 | 0.1206 | -2428 | 14.8 |

COc1ccc(C2=C[C@H]2[Si](C)(C)C)cc1

| atom | x (nm) | y (nm) | z (nm) | Fx (kJ/mol/nm) | Fy (kJ/mol/nm) | Fz (kJ/mol/nm) |
| --- | --- | --- | --- | --- | --- | --- |
| C1 | -0.5372 | -0.0232 | -0.0894 | 1573 | -350 | -2637 |
| O2 | -0.4737 | -0.1057 | 0.0063 | -117 | 177 | -322 |
| C3 | -0.3445 | -0.0771 | 0.0362 | 77 | 19 | 25 |
| C4 | -0.2847 | -0.1607 | 0.1314 | -9 | 2 | 5 |
| C5 | -0.1537 | -0.1402 | 0.1689 | 3 | 8 | -13 |
| C6 | -0.0784 | -0.0360 | 0.1123 | -35 | -4 | 1 |
| C7 | 0.0585 | -0.0135 | 0.1499 | 10 | 4 | 5 |
| C8 | 0.1653 | -0.0403 | 0.2182 | 19 | -10 | 9 |
| C9 | 0.1784 | 0.0748 | 0.1184 | -1 | 1 | -1 |
| Si10 | 0.2741 | 0.0541 | -0.0404 | 8 | 14 | 1 |
| C11 | 0.2078 | 0.1713 | -0.1707 | -3 | -16 | 3 |
| C12 | 0.2544 | -0.1224 | -0.0980 | 32 | -9 | -4 |
| C13 | 0.4548 | 0.0926 | -0.0108 | -1 | 17 | -31 |
| C14 | -0.1390 | 0.0463 | 0.0178 | -27 | -37 | -4 |
| C15 | -0.2715 | 0.0267 | -0.0209 | 17 | 6 | 20 |
| H16 | -0.6383 | -0.0614 | -0.0994 | 100 | -44 | -161 |
| H17 | -0.4764 | -0.0297 | -0.2051 | -1752 | 214 | 3253 |
| H18 | -0.5407 | 0.0806 | -0.0560 | 144 | -5 | -169 |
| H19 | -0.3437 | -0.2405 | 0.1741 | 8 | 3 | -4 |
| H20 | -0.1077 | -0.2048 | 0.2425 | 1 | -4 | 3 |
| H21 | 0.2174 | -0.0982 | 0.2921 | -15 | 7 | -8 |
| H22 | 0.1755 | 0.1754 | 0.1613 | 2 | 0 | 6 |
| H23 | 0.2674 | 0.1662 | -0.2619 | 0 | 3 | -4 |
| H24 | 0.1048 | 0.1465 | -0.1969 | 7 | 8 | 3 |
| H25 | 0.2097 | 0.2746 | -0.1355 | -5 | -1 | 1 |
| H26 | 0.2939 | -0.1926 | -0.0243 | -6 | 6 | -7 |
| H27 | 0.3075 | -0.1390 | -0.1919 | -10 | 2 | 13 |
| H28 | 0.1493 | -0.1469 | -0.1139 | -17 | -4 | -4 |
| H29 | 0.5128 | 0.0842 | -0.1029 | -8 | -5 | 17 |
| H30 | 0.4675 | 0.1942 | 0.0271 | -4 | -6 | -2 |
| H31 | 0.4977 | 0.0243 | 0.0624 | 10 | -10 | 11 |
| H32 | -0.0816 | 0.1268 | -0.0259 | 6 | 14 | -4 |
| H33 | -0.3156 | 0.0923 | -0.0942 | -7 | -2 | -3 |

CC(C)(C)CO/C=C/c1ccc(Cl)cc1

| atom | x (nm) | y (nm) | z (nm) | Fx (kJ/mol/nm) | Fy (kJ/mol/nm) | Fz (kJ/mol/nm) |
| --- | --- | --- | --- | --- | --- | --- |
| C1 | -0.2615 | -0.2169 | 0.1633 | -9 | -5 | -24 |
| C2 | -0.1361 | -0.1563 | 0.2256 | 112 | 68 | 35 |
| C3 | -0.1743 | -0.0497 | 0.3278 | 4 | 6 | 15 |
| C4 | -0.0539 | -0.2657 | 0.2932 | -4 | -14 | 6 |
| C5 | -0.0488 | -0.0951 | 0.1170 | 1694 | 912 | 857 |
| O6 | -0.1209 | 0.0080 | 0.0512 | 125 | -100 | 129 |
| C7 | -0.0555 | 0.0746 | -0.0461 | 50 | 20 | -57 |
| C8 | 0.0696 | 0.0534 | -0.0898 | -48 | 10 | -2 |
| C9 | 0.1319 | 0.1318 | -0.1968 | 0 | 11 | -13 |
| C10 | 0.2396 | 0.0772 | -0.2673 | -7 | 27 | -13 |
| C11 | 0.3012 | 0.1462 | -0.3709 | -13 | -11 | 28 |
| C12 | 0.2550 | 0.2725 | -0.4048 | 6 | -7 | -14 |
| Cl13 | 0.3311 | 0.3598 | -0.5337 | -8 | 0 | 10 |
| C14 | 0.1493 | 0.3303 | -0.3358 | 19 | 13 | -16 |
| C15 | 0.0891 | 0.2604 | -0.2322 | -13 | -15 | 30 |
| H16 | -0.3201 | -0.1409 | 0.1119 | -4 | 7 | 1 |
| H17 | -0.3240 | -0.2620 | 0.2405 | 16 | 2 | -2 |
| H18 | -0.2356 | -0.2946 | 0.0912 | 1 | -2 | 0 |
| H19 | -0.0853 | -0.0049 | 0.3723 | -14 | -11 | -8 |
| H20 | -0.2336 | -0.0939 | 0.4078 | -7 | -2 | 7 |
| H21 | -0.2329 | 0.0295 | 0.2814 | -1 | 6 | -4 |
| H22 | 0.0359 | -0.2246 | 0.3396 | -3 | 5 | -6 |
| H23 | -0.0236 | -0.3421 | 0.2216 | 1 | -3 | -1 |
| H24 | -0.1128 | -0.3142 | 0.3710 | -4 | 1 | 2 |
| H25 | 0.0516 | -0.0488 | 0.1651 | -2012 | -944 | -977 |
| H26 | -0.0202 | -0.1715 | 0.0440 | 94 | 47 | 21 |
| H27 | -0.1189 | 0.1512 | -0.0886 | 1 | 1 | 0 |
| H28 | 0.1286 | -0.0274 | -0.0490 | 7 | -8 | 11 |
| H29 | 0.2752 | -0.0216 | -0.2411 | 4 | -11 | 1 |
| H30 | 0.3839 | 0.1026 | -0.4250 | 8 | 2 | -6 |
| H31 | 0.1160 | 0.4295 | -0.3622 | -8 | 2 | 1 |
| H32 | 0.0091 | 0.3078 | -0.1770 | 12 | -4 | -10 |